Heats of reaction (calculated, gas phase, 298.15 K, ±3 kJ/mol)

| reaction | reaction enthalpy (kJ/mol) | Gibbs energy of reaction (kJ/mol) |
| --- | --- | --- |
| NCSCO + OO = NCS(=O)CO + O | -214.0 | -209.5 |
| NCSCO = NCSC=O + [H][H] | 45.3 | 8.1 |
| NCSCO + ClCl = NC(Cl)SCO + Cl | -131.6 | -129.6 |
| NCSCO + ClCl = NCSC(O)Cl + Cl | -134.4 | -131.0 |
| COC(=O)c1ccc(Br)o1 + ClCl = O=C(OCCl)c1ccc(Br)o1 + Cl | -116.1 | -112.4 |
| COC(=O)c1ccc(Br)o1 + ClCl = COC(=O)c1oc(Br)cc1Cl + Cl | -101.1 | -99.0 |
| COC(=O)c1ccc(Br)o1 + O = CO + O=C(O)c1ccc(Br)o1 | 21.6 | 17.1 |
| COC(=O)c1ccc(Br)o1 + ClCl = COC(=O)c1cc(Cl)c(Br)o1 + Cl | -105.0 | -103.0 |
| COC(=O)c1ccc(Br)o1 + O[N+](=O)[O-] = COC(=O)c1cc([N+](=O)[O-])c(Br)o1 + O | -96.9 | -91.0 |
| COC(=O)c1ccc(Br)o1 + O[N+](=O)[O-] = COC(=O)c1oc(Br)cc1[N+](=O)[O-] + O | -80.4 | -75.0 |
| COC(=O)c1ccc(Br)o1 + Cl = COC(=O)c1ccc(Cl)o1 + Br | 2.8 | 2.9 |
| COC(=O)c1ccc(Br)o1 + C = COC=O + Cc1ccc(Br)o1 | 24.0 | 14.7 |